Relaxed molecules: calculated positions (Å); atoms in the order of the SMILES, hydrogens last

atom x y z
C1 -0.73 0.81 2.05
Si2 -1.33 0.09 0.43
C3 -1.40 -1.77 0.54
C4 -3.03 0.77 0.07
C5 -0.25 0.69 -1.00
C6 1.18 0.18 -1.19
N7 1.83 0.93 -2.27
C8 1.15 -1.27 -1.50
N9 1.13 -2.39 -1.78
C10 2.02 0.43 0.04
C11 2.45 -0.62 0.96
O12 3.35 -0.08 -0.02
H13 0.22 0.38 2.37
H14 -0.61 1.89 1.99
H15 -1.46 0.60 2.84
H16 -0.44 -2.20 0.82
H17 -1.69 -2.22 -0.40
H18 -2.13 -2.06 1.30
H19 -3.73 0.50 0.86
H20 -3.43 0.37 -0.87
H21 -3.02 1.86 -0.01
H22 -0.80 0.48 -1.93
H23 -0.18 1.78 -0.93
H24 1.31 0.82 -3.13
H25 2.76 0.58 -2.42
H26 1.94 1.45 0.40
H27 2.68 -0.35 1.99
H28 2.16 -1.65 0.78

SMILES: C[Si](C)(C)C[C@](N)(C#N)[C@H]1CO1

atom x y z
C1 1.45 -1.82 -1.57
C2 1.89 -0.88 -0.73
C3 1.80 0.59 -1.00
C4 1.09 1.35 0.10
O5 -0.28 0.95 0.19
P6 -0.72 -0.19 1.21
O7 0.30 -0.54 2.18
O8 -1.26 -1.35 0.29
O9 -2.05 0.35 1.84
C10 -3.13 0.79 1.01
H11 1.55 -2.87 -1.33
H12 1.00 -1.56 -2.52
H13 2.33 -1.17 0.22
H14 2.81 1.00 -1.08
H15 1.30 0.77 -1.95
H16 1.08 2.42 -0.12
H17 1.57 1.19 1.07
H18 -0.54 -1.70 -0.26
H19 -3.94 1.06 1.68
H20 -3.44 -0.02 0.35
H21 -2.82 1.65 0.43

SMILES: C=CCCO[P@](=O)(O)OC

atom x y z
C1 2.08 -1.36 0.61
O2 0.73 -0.92 0.81
C3 0.25 -0.16 -0.17
O4 0.86 0.17 -1.15
C5 -1.19 0.21 0.09
Br6 -2.31 -1.13 -0.76
C7 -1.54 1.55 -0.51
F8 -0.84 2.52 0.19
H9 2.13 -2.00 -0.27
H10 2.74 -0.51 0.47
H11 2.34 -1.91 1.50
H12 -1.42 0.18 1.15
H13 -2.61 1.75 -0.41
H14 -1.24 1.60 -1.55

SMILES: COC(=O)[C@H](Br)CF

atom x y z
O1 -1.34 -0.72 0.27
C2 -0.52 0.01 0.81
C3 0.03 1.24 0.19
C4 -0.02 1.59 -1.10
C5 -0.62 0.83 -2.27
O6 -1.89 0.36 -2.09
O7 0.33 -0.25 -2.51
C8 0.48 -0.60 -3.80
F9 -0.65 -0.96 -4.39
F10 1.32 -1.62 -3.85
F11 1.00 0.40 -4.54
C12 -0.03 -0.33 2.14
C13 -0.34 -1.38 2.95
C14 0.44 -1.21 4.13
C15 1.15 -0.07 3.95
O16 0.88 0.49 2.75
H17 0.55 1.91 0.87
H18 0.46 2.52 -1.38
H19 -0.63 1.47 -3.14
H20 -1.90 -0.13 -1.25
H21 -1.02 -2.17 2.71
H22 0.47 -1.85 5.00
H23 1.86 0.46 4.56

SMILES: O=C(/C=C\[C@H](O)OC(F)(F)F)c1ccco1